Electron affinities of radicals, computed (gas phase, 298.15 K, ±0.02 eV)

radical: anion, electron affinity (eV)
- C=C[CH]C(=O)C=O: C=C[CH-]C(=O)C=O, 2.359
- C=C[CH]C(=O)C(=O)CCO: C=C[CH-]C(=O)C(=O)CCO, 2.483
- C=C[CH]C(=O)C(=O)C(F)(F)F: C=C[CH-]C(=O)C(=O)C(F)(F)F, 2.716
- C=CCC(=O)C(=O)[CH]CO: C=CCC(=O)C(=O)[CH-]CO, 2.743
- C=C[CH]C(=O)C(=O)CC#N: C=C[CH-]C(=O)C(=O)CC#N, 2.856
- C=CC(=O)C([NH])=O: C=CC(=O)C([NH-])=O, 3.306
- C=CCC(=O)C(=O)[CH]C#N: C=CCC(=O)C(=O)[CH-]C#N, 3.368